Conformers (calculated, gas phase, atoms numbered as in the SMILES, hydrogens last, machine-learned potential, ±0.4 kJ/mol)

**C[C@]1(O)CC[C@@H](N)[C@@]1(C=O)Oc1c(CN)oc([Si](C)(C)C)c1S**

conformer: shape | ΔE (kJ/mol)
1: C1-C2-O3-H27 167°; C5-C6-N7-H33 176°; C6-C8-C9-O10 -12°; C6-C8-O11-C12 -175°; C8-O11-C12-C13 84°; hydrogen bond O3-H···N7 1.86 Å | 0.00
2: C1-C2-O3-H27 177°; C5-C6-N7-H33 -71°; C6-C8-C9-O10 -89°; C6-C8-O11-C12 152°; C8-O11-C12-C13 -113°; hydrogen bond O3-H···N7 1.88 Å | 1.96
3: C1-C2-O3-H27 160°; C5-C6-N7-H33 -172°; C6-C8-C9-O10 -15°; C6-C8-O11-C12 -98°; C8-O11-C12-C13 53°; hydrogen bond O3-H···N7 1.93 Å | 2.04
4: C1-C2-O3-H27 169°; C5-C6-N7-H33 -63°; C6-C8-C9-O10 -24°; C6-C8-O11-C12 -165°; C8-O11-C12-C13 -99°; hydrogen bond O3-H···N7 1.94 Å | 4.80
5: C1-C2-O3-H27 73°; C5-C6-N7-H33 -71°; C6-C8-C9-O10 -22°; C6-C8-O11-C12 -28°; C8-O11-C12-C13 117°; hydrogen bond O3-H···N15 1.97 Å; hydrogen bond N7-H···O3 2.19 Å | 6.44

**CC(C)(C/C=N/O)[C@H]1CC[C@H]2CCCC[C@H]2O1**

1: C1-C2-C4-C5 -180°; C2-C4-C5-N6 -110°; C5-N6-O7-H27 -180°; C1-C2-C8-C9 65°; C2 on C8 equatorial; C12 on C11 axial; C15 on C16 equatorial; C10 on C11 equatorial; O17 on C16 axial | 0.00
2: C1-C2-C4-C5 63°; C2-C4-C5-N6 -112°; C5-N6-O7-H27 180°; C1-C2-C8-C9 56°; C2 on C8 equatorial; C12 on C11 axial; C15 on C16 equatorial; C10 on C11 equatorial; O17 on C16 axial | 0.33
3: C1-C2-C4-C5 -70°; C2-C4-C5-N6 100°; C5-N6-O7-H27 -178°; C1-C2-C8-C9 40°; C2 on C8 equatorial; C12 on C11 axial; C15 on C16 equatorial; C10 on C11 equatorial; O17 on C16 axial | 3.14
4: C1-C2-C4-C5 159°; C2-C4-C5-N6 126°; C5-N6-O7-H27 -180°; C1-C2-C8-C9 172°; C2 on C8 equatorial; C12 on C11 axial; C15 on C16 equatorial; C10 on C11 equatorial; O17 on C16 axial | 6.41
5: C1-C2-C4-C5 156°; C2-C4-C5-N6 -114°; C5-N6-O7-H27 180°; C1-C2-C8-C9 171°; C2 on C8 equatorial; C12 on C11 axial; C15 on C16 equatorial; C10 on C11 equatorial; O17 on C16 axial | 8.45

**CC(C)(C/C=N/O)[C@H]1CC[C@@H]2CCCC[C@@H]2O1**

1: C1-C2-C4-C5 -172°; C2-C4-C5-N6 -106°; C5-N6-O7-H27 179°; C1-C2-C8-C9 -57°; C2 on C8 equatorial; C12 on C11 equatorial; C15 on C16 axial; C10 on C11 axial; O17 on C16 equatorial | 0.00
2: C1-C2-C4-C5 -62°; C2-C4-C5-N6 -116°; C5-N6-O7-H27 179°; C1-C2-C8-C9 178°; C2 on C8 equatorial; C12 on C11 equatorial; C15 on C16 axial; C10 on C11 axial; O17 on C16 equatorial | 1.90
3: C1-C2-C4-C5 -71°; C2-C4-C5-N6 -124°; C5-N6-O7-H27 177°; C1-C2-C8-C9 -74°; C2 on C8 equatorial; C12 on C11 equatorial; C15 on C16 axial; C10 on C11 axial; O17 on C16 equatorial | 3.76
4: C1-C2-C4-C5 64°; C2-C4-C5-N6 -110°; C5-N6-O7-H27 180°; C1-C2-C8-C9 58°; C2 on C8 equatorial; C12 on C11 equatorial; C15 on C16 axial; C10 on C11 axial; O17 on C16 equatorial | 3.89
5: C1-C2-C4-C5 60°; C2-C4-C5-N6 114°; C5-N6-O7-H27 -179°; C1-C2-C8-C9 -64°; C2 on C8 equatorial; C12 on C11 equatorial; C15 on C16 axial; C10 on C11 axial; O17 on C16 equatorial | 3.97

**C#CCC[C@H](O)C(F)F**

1: C2-C3-C4-C5 -63°; C3-C4-C5-O6 -64°; C4-C5-O6-H16 175°; C4-C5-C7-F8 -65° | 0.00
2: C2-C3-C4-C5 -180°; C3-C4-C5-O6 -62°; C4-C5-O6-H16 179°; C4-C5-C7-F8 177° | 2.40
3: C2-C3-C4-C5 -65°; C3-C4-C5-O6 -63°; C4-C5-O6-H16 -63°; C4-C5-C7-F8 -58° | 3.53
4: C2-C3-C4-C5 179°; C3-C4-C5-O6 -62°; C4-C5-O6-H16 -61°; C4-C5-C7-F8 -58° | 5.82
5: C2-C3-C4-C5 -176°; C3-C4-C5-O6 57°; C4-C5-O6-H16 176°; C4-C5-C7-F8 -62° | 6.49

**COC(=O)/C=C/C=C/C=C/C(C)(C)C**

1: C1-O2-C3-O4 0°; O2-C3-C5-C6 180°; C5-C6-C7-C8 -180°; C7-C8-C9-C10 180°; C9-C10-C11-C12 -121° | 0.00
2: C1-O2-C3-O4 0°; O2-C3-C5-C6 0°; C5-C6-C7-C8 180°; C7-C8-C9-C10 180°; C9-C10-C11-C12 -121° | 2.66
3: C1-O2-C3-O4 0°; O2-C3-C5-C6 -178°; C5-C6-C7-C8 -180°; C7-C8-C9-C10 29°; C9-C10-C11-C12 -121° | 13.39
4: C1-O2-C3-O4 0°; O2-C3-C5-C6 -179°; C5-C6-C7-C8 -21°; C7-C8-C9-C10 179°; C9-C10-C11-C12 120° | 13.52

**COC(=O)/C=C/C=C/C=C\C(C)(C)C**

1: C1-O2-C3-O4 0°; O2-C3-C5-C6 -180°; C5-C6-C7-C8 -180°; C7-C8-C9-C10 180°; C9-C10-C11-C12 -61° | 0.00
2: C1-O2-C3-O4 0°; O2-C3-C5-C6 1°; C5-C6-C7-C8 180°; C7-C8-C9-C10 -180°; C9-C10-C11-C12 62° | 2.72
3: C1-O2-C3-O4 0°; O2-C3-C5-C6 0°; C5-C6-C7-C8 -180°; C7-C8-C9-C10 180°; C9-C10-C11-C12 0° | 3.98
4: C1-O2-C3-O4 0°; O2-C3-C5-C6 -180°; C5-C6-C7-C8 -23°; C7-C8-C9-C10 180°; C9-C10-C11-C12 -61° | 13.21
5: C1-O2-C3-O4 0°; O2-C3-C5-C6 -1°; C5-C6-C7-C8 -28°; C7-C8-C9-C10 179°; C9-C10-C11-C12 -179° | 16.07